# Enthalpies of homolysis (calculated, gas phase, 298.15 K, ±2 kJ/mol)

## COC(CC#N)(CCC(C)=O)OC

bond: radicals formed | enthalpy of homolysis (kJ/mol)
- C-C: CO[C](CCC(C)=O)OC + [CH2]C#N | 335.6
- C-C: [CH2]CC(CC#N)(OC)OC + C[C]=O | 346.3
- C-O: [CH3] + COC([O])(CC#N)CCC(C)=O | 347.8
- C-C: COC(CC#N)(CC[C]=O)OC + [CH3] | 356.8
- C-C: [CH2]C(CC#N)(OC)OC + [CH2]C(C)=O | 358.2
- C-C: CO[C](CC#N)OC + [CH2]CC(C)=O | 370.9
- C-O: C[O] + CO[C](CC#N)CCC(C)=O | 375.6
- C-H: COC(CC#N)(C[CH]C(C)=O)OC + [H] | 382.4
- C-H: COC([CH]C#N)(CCC(C)=O)OC + [H] | 394.5
- C-H: [CH2]OC(CC#N)(CCC(C)=O)OC + [H] | 406.2
- C-H: [CH2]C(=O)CCC(CC#N)(OC)OC + [H] | 410.5
- C-H: COC([CH]CC(C)=O)(CC#N)OC + [H] | 419.5
- C-C: [CH2]C(CCC(C)=O)(OC)OC + [C]#N | 510.3

## CC(CO)Cc1ccccc1

- C-C: C[CH]CO + [CH2]c1ccccc1 | 322.2
- C-C: C[CH]Cc1ccccc1 + [CH2]O | 360.5
- C-H: CC([CH]c1ccccc1)CO + [H] | 366.7
- C-C: [CH3] + OC[CH]Cc1ccccc1 | 374.0
- C-O: [CH2]C(C)Cc1ccccc1 + [OH] | 396.3
- C-H: CC([CH]O)Cc1ccccc1 + [H] | 399.5
- C-H: C[C](CO)Cc1ccccc1 + [H] | 406.0
- C-H: [CH2]C(CO)Cc1ccccc1 + [H] | 423.6
- C-C: [CH2]C(C)CO + [c]1ccccc1 | 432.2
- O-H: CC(C[O])Cc1ccccc1 + [H] | 437.3
- C-H: CC(CO)Cc1[c]cccc1 + [H] | 469.8
- C-H: CC(CO)Cc1c[c]ccc1 + [H] | 470.0
- C-H: CC(CO)Cc1cc[c]cc1 + [H] | 472.0